# Reaction enthalpies from bond strengths (calculated, gas phase, 298.15 K, bond dissociation enthalpies in kJ/mol, machine-learned potential, ±2 kJ/mol)

CN(CO)C(=O)CCl + [H][H] (hydrogen) -> Cl (hydrogen chloride) + CC(=O)N(C)CO; broken Cl-C in CN(CO)C(=O)CCl 326, H-H in [H][H] (hydrogen) 435; formed Cl-H in Cl (hydrogen chloride) 431, C-H in CC(=O)N(C)CO 414; ΔH 761 - 845 = -84 kJ/mol

CN(CS(C)(=O)=O)C(=O)CC(C)(C)C + ClCl (chlorine) -> Cl (hydrogen chloride) + CN(CS(C)(=O)=O)C(=O)CC(C)(C)CCl; broken H-C in CN(CS(C)(=O)=O)C(=O)CC(C)(C)C 429, Cl-Cl in ClCl (chlorine) 242; formed H-Cl in Cl (hydrogen chloride) 431, C-Cl in CN(CS(C)(=O)=O)C(=O)CC(C)(C)CCl 364; ΔH 671 - 795 = -124 kJ/mol